Enthalpies of isomers of C17H15F (calculated, gas phase, 298.15 K, from a machine-learned potential, ±0.8 kcal/mol):

isomer: relative enthalpy (kcal/mol)
Fc1ccc(/C(=C\c2ccccc2)C2CC2)cc1: 23.6
Fc1ccc(C2=CCC[C@@H]2c2ccccc2)cc1: 0.0